Bonds broken and formed, calculated (gas phase, 298.15 K, bond dissociation enthalpies in kcal/mol, machine-learned potential, ±0.6 kcal/mol):

CC(C)c1cc(Br)cc(N(C)C)c1 + hydrogen ([H][H]) -> propane (CCC) + CN(C)c1cccc(Br)c1; broken C-C in CC(C)c1cc(Br)cc(N(C)C)c1 100.7, H-H in hydrogen ([H][H]) 104.1; formed C-H in propane (CCC) 98.4, C-H in CN(C)c1cccc(Br)c1 112.2; ΔH 204.8 - 210.6 = -5.8 kcal/mol